**Vibrations (calculated, gas phase, harmonic)**

**C=C(C)N1C[C@H]1C, C6H11N**

Harmonic vibrations (cm^-1): 91, 157, 181, 204, 241, 349, 386, 427, 523, 548, 705, 764, 820, 857, 906, 920, 967, 1009, 1056, 1072, 1084, 1116, 1136, 1189, 1195, 1256, 1342, 1403, 1416, 1442, 1452, 1485, 1493, 1500, 1503, 1514, 1696, 3038, 3038, 3102, 3111, 3114, 3122, 3133, 3142, 3163, 3215, 3254
Zero-point energy: 99.8 kcal/mol
Entropy at 298.15 K (vibrations below 60 cm^-1 counted as 60): 358.9 J/(mol K)
Rotational constants (GHz): 4.810, 1.975, 1.507

**C=C(C)N1C[C@H]1C#CC, C8H11N**

Harmonic vibrations (cm^-1): 16, 64, 81, 140, 181, 199, 263, 306, 326, 400, 454, 492, 544, 598, 683, 735, 767, 854, 897, 926, 972, 1014, 1046, 1056, 1059, 1074, 1090, 1130, 1164, 1198, 1251, 1367, 1388, 1418, 1420, 1443, 1485, 1491, 1493, 1502, 1502, 1697, 2316, 3042, 3049, 3109, 3122, 3124, 3124, 3141, 3163, 3169, 3221, 3254
Zero-point energy: 105.8 kcal/mol
Entropy at 298.15 K (vibrations below 60 cm^-1 counted as 60): 415.8 J/(mol K)
Rotational constants (GHz): 2.307, 1.127, 0.933

**C=C(C)N1C[C@H]1CF, C6H10FN**

Harmonic vibrations (cm^-1): 70, 93, 143, 177, 217, 296, 362, 416, 488, 520, 552, 710, 776, 849, 864, 908, 942, 1008, 1010, 1057, 1067, 1077, 1095, 1134, 1176, 1190, 1247, 1287, 1342, 1385, 1418, 1444, 1470, 1484, 1498, 1505, 1514, 1699, 3042, 3060, 3107, 3118, 3123, 3140, 3146, 3162, 3216, 3254
Zero-point energy: 95.6 kcal/mol
Entropy at 298.15 K (vibrations below 60 cm^-1 counted as 60): 379.6 J/(mol K)
Rotational constants (GHz): 3.540, 1.403, 1.059